Proton affinities, calculated (gas phase, 298.15 K, machine-learned potential, ±0.5 kcal/mol)

NS(=O)(=O)c1nnns1:

{"ion_formed": "NS(=O)(=O)c1[nH+]nns1", "atom": "N", "proton_affinity_kcal_per_mol": 193.6}
{"ion_formed": "NS(=O)(=O)c1n[nH+]ns1", "atom": "N", "proton_affinity_kcal_per_mol": 191.1}
{"ion_formed": "NS(=O)(=O)c1nn[nH+]s1", "atom": "N", "proton_affinity_kcal_per_mol": 185.0}
{"ion_formed": "NS(=O)(=[OH+])c1nnns1", "atom": "O", "proton_affinity_kcal_per_mol": 175.2}

N#CC=CC=CCl:

{"ion_formed": "[NH+]#CC=CC=CCl", "atom": "N", "proton_affinity_kcal_per_mol": 192.9}

C=CCC=CNCC=C:

{"ion_formed": "C=CCC=C[NH2+]CC=C", "atom": "N", "proton_affinity_kcal_per_mol": 222.5}

CSC=CCCN:

{"ion_formed": "CSC=CCC[NH3+]", "atom": "N", "proton_affinity_kcal_per_mol": 227.2}
{"ion_formed": "C[SH+]C=CCCN", "atom": "S", "proton_affinity_kcal_per_mol": 203.9}

C=CC(C=O)C(F)F:

{"ion_formed": "C=CC(C=[OH+])C(F)F", "atom": "O", "proton_affinity_kcal_per_mol": 186.5}

CSCOCC(C)=O:

{"ion_formed": "CSCOCC(C)=[OH+]", "atom": "O", "proton_affinity_kcal_per_mol": 207.7}
{"ion_formed": "CSC[OH+]CC(C)=O", "atom": "O", "proton_affinity_kcal_per_mol": 200.4}
{"ion_formed": "C[SH+]COCC(C)=O", "atom": "S", "proton_affinity_kcal_per_mol": 199.5}